**Computed geometry (gas phase, Å, at the energy minimum)**

38
C13H18F3N3S
S 2.9127 3.5211 -0.3383
H -2.1997 -1.7339 2.4659
H -2.5340 -0.3265 0.4620
C -1.7509 1.1134 1.8490
C -0.8308 1.5121 -0.4112
H 3.0979 1.9284 -2.1875
H 0.3418 -2.9906 -0.5930
C -1.3509 -1.4573 1.8380
H -0.4865 -1.3007 2.4889
H -1.0496 1.0919 2.6854
H -0.5769 2.8631 1.2781
C 1.3324 -0.7585 -1.4705
H 1.2457 0.0244 -2.2240
C -1.0467 -2.5823 0.8604
F -0.7094 -2.3242 -2.6748
H 0.0030 2.0388 -0.8755
H 0.3993 0.2579 0.7900
H 3.3992 -0.7761 -0.9044
C -1.3554 2.2328 0.8508
C 2.4591 -0.4105 -0.4898
H -1.6234 1.4285 -1.1548
H -0.7419 -3.4799 1.3976
H -1.9548 -2.8273 0.2981
C -1.6278 -0.1886 1.0571
N 2.4108 1.5500 1.0405
F -1.0089 -0.2028 -2.8676
H -2.7485 1.2535 2.2624
C 2.9027 2.0386 -1.1341
F -2.2986 -1.3604 -1.5982
H 2.3036 -0.9283 0.4550
N 0.0761 -2.2108 -0.0066
C 2.6023 1.0572 -0.2224
C -0.4589 0.1321 0.1235
C -1.0265 -1.2127 -1.9860
H 1.6009 -1.6739 -2.0013
H -2.1985 2.8777 0.6102
N 2.5356 2.8271 1.1442
C -0.0444 -1.0031 -0.8173
SMILES: FC(F)(F)[C@]1(CCc2csnn2)NCC[C@H]2CCC[C@@H]21

38
C13H18F3N3S
H -2.1306 -0.2200 0.3988
C -1.0603 -1.5004 -2.0424
H 0.4699 2.0544 0.6947
H 3.5167 0.6373 2.1426
C 3.1616 1.8611 0.3359
H 1.8093 2.4391 -1.3109
H 3.3046 2.9321 0.4678
H -0.4255 -1.6579 1.4159
C 1.5212 0.3282 1.2916
C 2.0324 1.5778 -0.6840
S -4.2221 -2.8853 -0.1002
C 2.7173 1.2012 1.6643
N -1.2664 0.1869 0.7284
H 0.2293 0.9324 2.8863
H -1.4726 -0.7946 2.5320
H -4.0045 -1.1921 -1.8635
C -2.1279 -2.1385 -1.2109
H 2.3272 0.7611 -1.3432
C -0.3753 0.4589 -0.4033
H 0.4768 -1.4984 -0.5573
F -1.2422 2.6681 -0.7351
C 0.0278 -0.7765 -1.2385
H -1.5212 -0.8365 -2.7700
H 0.9674 -0.6523 3.1444
H 4.1095 1.4556 -0.0133
H 2.3876 1.9638 2.3728
C -3.4772 -1.8965 -1.2434
C -1.1242 1.4628 -1.2859
H 0.8051 -0.4833 -1.9420
F -0.5087 1.6289 -2.4670
H 1.8910 -0.6056 0.8521
C 0.8566 1.1603 0.1969
N -1.7790 -3.0929 -0.2921
C -0.6960 -0.6591 1.7803
F -2.3772 1.0477 -1.5618
C 0.5286 0.0048 2.3915
H -0.5648 -2.2925 -2.6065
N -2.7644 -3.5799 0.3749
SMILES: FC(F)(F)[C@]1(CCc2csnn2)NCC[C@@H]2CCC[C@H]21

38
C13H18F3N3S
F -2.6625 1.8400 -1.9437
H -2.9074 -0.4760 0.8920
C -2.2970 -1.2067 0.3550
H 2.8148 -2.1870 -1.0384
H -1.5309 0.9099 2.0086
H 0.0050 0.4560 3.7207
C -0.5165 1.1893 1.7326
C 2.1855 -0.1938 -1.7331
F -1.2473 2.9177 -0.7253
N -1.7864 -0.6877 -0.9123
N 2.7325 1.0618 -1.7187
C 0.1808 -0.9254 0.8987
S 4.4060 -0.3702 -0.6261
C 3.0016 -1.1334 -1.1573
C 1.0354 -0.6852 2.1445
H -0.8937 0.6510 -2.9598
H -2.5252 -0.5913 -1.5960
H 0.7243 -1.4942 0.1486
H -0.4850 2.2744 1.6676
N 3.8922 1.1378 -1.1688
H 1.2976 1.3320 2.9312
H -1.3857 -1.5100 2.2799
H 0.4512 -1.3873 -2.0816
C -1.9334 1.7726 -0.8147
H 0.9908 -1.5255 2.8375
F -2.8199 1.7642 0.1883
C -1.1263 -1.6646 1.2308
C -0.1874 0.6753 -2.1299
H 1.0213 -0.4684 -3.4577
H 0.3023 1.6487 -2.1533
H 0.8545 0.9601 0.1327
C 0.8519 -0.4192 -2.3802
C -1.0089 0.5427 -0.8305
C -0.0968 0.5052 0.4196
H -0.9582 -2.7344 1.1055
H -2.9446 -2.0496 0.1196
C 0.4861 0.6269 2.7594
H 2.0794 -0.5557 1.8546
SMILES: FC(F)(F)[C@]1(CCc2csnn2)NCC[C@@H]2CCC[C@@H]21

18
C7H8O3
H -0.0440 1.2281 -3.9636
C 0.0529 -0.0161 -1.0280
O 1.7146 0.6187 -2.6407
H -1.4667 -0.5118 1.1629
O -0.4509 0.9176 -3.1442
C 0.2459 -1.5315 -1.0633
H 1.1305 0.8863 2.1565
H 1.8510 0.8951 -0.1263
C 0.4647 0.4820 1.4026
O -0.6248 -2.3091 -0.7746
C 0.5539 0.5468 -2.3336
H 1.2622 -1.8622 -1.3339
H -1.0089 0.1827 -0.9135
C 0.8717 0.5116 0.1245
H -2.0953 -0.4135 3.5096
C -0.8006 -0.0495 1.8804
C -1.1540 -0.0080 3.1711
H -0.5024 0.4325 3.9141
SMILES: C=C/C=C\[C@H](C=O)C(=O)O

20
C5H9ClN2O3
H -1.5741 -2.2662 -0.5384
H 1.6246 2.0064 2.0619
O -0.1914 0.4722 1.7394
N 1.6857 0.7146 0.4795
H 0.8663 -2.0006 -1.7297
O -1.5446 0.6277 -1.3437
O -3.3624 -0.2319 -0.3634
H 0.6445 -1.9706 0.5525
Cl 1.4915 3.3750 0.1529
H -3.7497 0.5273 -0.8182
C -1.3190 -1.3555 0.0066
C 0.5179 0.1073 0.8217
H -1.6888 -1.4645 1.0235
C -2.0492 -0.2113 -0.6389
H 0.3009 -0.4728 -1.9111
C 2.0709 1.9365 1.0776
H 3.1494 2.0275 1.1176
C 0.1920 -1.1427 0.0017
N 0.8340 -1.0851 -1.3052
H 2.1016 0.4066 -0.3860
SMILES: N[C@H](CC(=O)O)C(=O)NCCl

29
C9H17NO2
H -5.1121 1.7346 -0.2242
H -1.4425 -0.9367 -0.3455
H 2.0761 1.5918 1.4557
C -4.5374 1.3059 0.5885
C 1.2757 -0.6946 -0.9885
H 2.9322 -2.0433 -0.3962
C -0.2103 0.5762 0.5936
O -2.9138 0.7632 -1.1032
H -5.1137 0.5347 1.0942
H 1.3981 -0.7558 1.1313
H 2.0081 1.8566 -0.2830
H -0.4379 1.3044 -0.1882
C 2.2140 1.1033 0.4899
N 3.5795 0.5859 0.4471
H 0.3381 -2.4099 -2.0543
H 0.5194 -2.6479 -0.2585
H 4.2376 1.3334 0.6199
H -4.2986 2.0735 1.3219
H 1.0571 -0.0482 -1.8316
C 0.8484 -2.1270 -1.1463
C 1.1815 -0.0121 0.3559
C -1.3106 -0.4640 0.6233
H -0.2186 1.1073 1.5485
C 2.3041 -1.7683 -1.2302
H 2.7800 -1.8136 -2.1982
H 3.7839 0.2246 -0.4746
O -2.5595 0.1295 1.0272
H -1.1118 -1.2229 1.3775
C -3.2670 0.7195 0.0480
SMILES: CC(=O)OCC[C@H](CN)C1CC1